## Calculated vibrations (isolated molecules, harmonic)

### CO[C@@H]1C[C@@H](NS(=O)(=O)c2ccccc2)C1, C11H15NO3S

Harmonic vibrations (cm^-1): 23, 35, 52, 56, 109, 128, 161, 190, 200, 240, 266, 291, 318, 367, 395, 407, 426, 457, 470, 483, 561, 574, 621, 623, 703, 727, 742, 769, 803, 846, 866, 906, 924, 944, 949, 997, 998, 1014, 1016, 1020, 1046, 1082, 1098, 1107, 1120, 1164, 1171, 1176, 1188, 1196, 1203, 1208, 1222, 1260, 1273, 1281, 1296, 1325, 1338, 1346, 1386, 1404, 1459, 1467, 1481, 1482, 1489, 1502, 1516, 1516, 1632, 1638, 3001, 3029, 3059, 3061, 3068, 3121, 3137, 3143, 3145, 3187, 3195, 3203, 3210, 3216, 3556
Zero-point energy: 664 kJ/mol
Entropy at 298.15 K (vibrations below 60 cm^-1 counted as 60): 518.9 J/(mol K)
Rotational constants (GHz): 0.691, 0.333, 0.264

### CO[C@H]1C[C@](O)(Cl)CC[C@@H](C#N)[C@@H]1[N+](=O)[O-], C9H13ClN2O4

Harmonic vibrations (cm^-1): 30, 43, 63, 92, 100, 126, 141, 159, 194, 220, 240, 262, 294, 312, 337, 349, 363, 395, 398, 422, 440, 494, 545, 560, 572, 591, 676, 713, 763, 820, 880, 887, 928, 942, 981, 996, 1033, 1077, 1099, 1117, 1127, 1143, 1156, 1188, 1194, 1219, 1228, 1250, 1272, 1291, 1305, 1331, 1351, 1371, 1389, 1398, 1404, 1413, 1429, 1437, 1480, 1486, 1492, 1500, 1506, 1515, 1618, 2291, 3014, 3045, 3053, 3061, 3068, 3072, 3079, 3095, 3115, 3120, 3133, 3154, 3811
Zero-point energy: 600 kJ/mol
Entropy at 298.15 K (vibrations below 60 cm^-1 counted as 60): 530.5 J/(mol K)
Rotational constants (GHz): 0.591, 0.434, 0.327